**Calculated reaction energies (isolated molecules, 298.15 K, machine-learned potential, ±0.8 kcal/mol)**

{"reaction": "CC(=O)C1CCCC([N+](=O)[O-])C1 + NO = CC(=NO)C1CCCC([N+](=O)[O-])C1 + O", "type": "oxime formation", "delta_h_kcal_per_mol": -10.9, "delta_g_kcal_per_mol": -9.6}
{"reaction": "CC(=O)C1CCCC([N+](=O)[O-])C1 + CO = COC(C)(O)C1CCCC([N+](=O)[O-])C1", "type": "addition of methanol to the carbonyl group", "delta_h_kcal_per_mol": -8.7, "delta_g_kcal_per_mol": 4.8}
{"reaction": "CC(=O)C1CCCC([N+](=O)[O-])C1 + C#N = CC(O)(C#N)C1CCCC([N+](=O)[O-])C1", "type": "addition of hydrogen cyanide to the carbonyl group", "delta_h_kcal_per_mol": -10.3, "delta_g_kcal_per_mol": 1.2}
{"reaction": "CC(=O)C1CCCC([N+](=O)[O-])C1 + ClCl = CC(=O)C1CC(Cl)CC([N+](=O)[O-])C1 + Cl", "type": "chlorination of a saturated carbon", "delta_h_kcal_per_mol": -30.5, "delta_g_kcal_per_mol": -30.2}
{"reaction": "CC(=O)C1CCCC([N+](=O)[O-])C1 + O = CC(O)(O)C1CCCC([N+](=O)[O-])C1", "type": "hydration of the carbonyl group", "delta_h_kcal_per_mol": -5.4, "delta_g_kcal_per_mol": 6.6}
{"reaction": "CC(=O)C1CCCC([N+](=O)[O-])C1 + C = CC1CCCC([N+](=O)[O-])C1 + CC=O", "type": "exchange of groups with methane", "delta_h_kcal_per_mol": 8.0, "delta_g_kcal_per_mol": 5.9}
{"reaction": "CC(=O)C1CCCC([N+](=O)[O-])C1 + ClCl = CC(=O)C1CCCC([N+](=O)[O-])C1Cl + Cl", "type": "chlorination of a saturated carbon", "delta_h_kcal_per_mol": -29.4, "delta_g_kcal_per_mol": -28.9}
{"reaction": "CC(=O)C1CCCC([N+](=O)[O-])C1 + CN = CN=C(C)C1CCCC([N+](=O)[O-])C1 + O", "type": "imine formation with methylamine", "delta_h_kcal_per_mol": -0.7, "delta_g_kcal_per_mol": 0.6}